**Calculated interaction energies (isolated molecules, molecules kept rigid in the shapes that they have in contact, zero with the same shapes far apart, ±0.004 eV)**

CC#CN(C)C and COC (dimethyl ether), N···C:

| distance (Å) | interaction energy (eV) |
| --- | --- |
| 3.09 | -0.068 |
| 3.29 | -0.152 |
| 3.49 | -0.171 |
| 3.69 | -0.161 |
| 3.89 | -0.140 |
| 4.19 | -0.107 |
| 4.49 | -0.079 |
| 4.99 | -0.047 |
| 5.49 | -0.029 |
| 6.49 | -0.012 |
| 7.49 | -0.006 |
| 9.49 | -0.002 |

FCC#C[SiH3] and CC#N (acetonitrile), C···C:

| distance (Å) | interaction energy (eV) |
| --- | --- |
| 2.93 | -0.095 |
| 3.13 | -0.184 |
| 3.33 | -0.204 |
| 3.53 | -0.193 |
| 3.73 | -0.171 |
| 4.03 | -0.134 |
| 4.33 | -0.103 |
| 4.83 | -0.067 |
| 5.33 | -0.044 |
| 6.33 | -0.022 |
| 7.33 | -0.012 |
| 9.33 | -0.005 |

C#CCP and CNC(C)=O (N-methylacetamide), P···C:

| distance (Å) | interaction energy (eV) |
| --- | --- |
| 3.06 | -0.161 |
| 3.26 | -0.254 |
| 3.46 | -0.276 |
| 3.66 | -0.263 |
| 3.86 | -0.234 |
| 4.16 | -0.186 |
| 4.46 | -0.142 |
| 4.96 | -0.090 |
| 5.46 | -0.058 |
| 6.46 | -0.026 |
| 7.46 | -0.013 |
| 9.46 | -0.005 |

NC(N)=[NH2+] (guanidinium) and Cc1ccccc1 (toluene), H···C:

| distance (Å) | interaction energy (eV) |
| --- | --- |
| 1.87 | -0.418 |
| 2.07 | -0.632 |
| 2.27 | -0.681 |
| 2.47 | -0.651 |
| 2.67 | -0.590 |
| 2.97 | -0.485 |
| 3.27 | -0.391 |
| 3.77 | -0.275 |
| 4.27 | -0.200 |
| 5.27 | -0.113 |
| 6.27 | -0.066 |
| 8.27 | -0.031 |